## Geometry, computed (gas phase, Å, at the energy minimum)

51
C16H29N3O3
O -2.52 -0.90 0.34
C -2.88 -2.13 -1.73
H 1.71 -0.15 1.62
C -1.04 -3.23 -0.47
C -2.42 -3.48 -1.15
C 0.90 -0.04 -0.32
C -3.53 0.08 0.42
H -2.65 -2.07 -2.80
O -1.35 2.88 0.39
N 0.26 -1.19 -0.01
C 1.48 4.39 0.71
H -3.94 -1.96 -1.62
H -1.21 -4.73 2.53
H -3.85 0.13 1.46
H -4.40 -0.18 -0.20
H 3.09 1.48 -1.60
H 0.29 -1.58 0.92
C 2.17 3.62 -0.39
C 1.00 3.01 0.33
H 4.26 3.69 -0.74
H -0.28 -3.92 -0.83
C 1.76 0.54 0.78
H -0.20 2.17 -1.02
H -1.82 -2.78 1.34
O 0.78 0.47 -1.44
H -0.27 -1.80 -1.90
H -2.05 -5.24 1.05
H 0.85 5.22 0.42
H -1.76 3.74 0.32
C -2.05 -1.09 -0.99
H -2.35 -4.24 -1.93
H 4.71 1.40 -0.93
H 0.25 1.69 1.81
C 1.21 1.88 1.32
H 3.84 3.11 0.85
C 3.24 0.58 0.36
C -0.69 -1.79 -0.90
H 3.51 -0.42 0.00
C -1.17 -4.71 1.44
H -0.28 -5.27 1.13
C 3.67 1.61 -0.69
H 1.90 2.21 2.10
N -1.05 -3.34 0.99
H 2.01 4.51 1.64
H 3.82 0.75 1.27
H -1.97 -0.13 -1.50
H -3.15 1.05 0.11
H 1.93 3.93 -1.40
C 3.55 3.05 -0.20
N -0.19 3.02 -0.48
H -3.12 -3.84 -0.41
SMILES: CN[C@H]1CC[C@@H](OC)[C@H]1NC(=O)[C@H]1CCC[C@@H]2C[C@]2(NO)C1

19
C6H10BrNO
H 2.58 -0.09 0.09
H 0.91 0.93 1.54
C -1.31 -0.42 0.03
H 0.32 -0.04 -1.23
H 0.46 -2.02 1.12
H -1.26 0.80 -2.53
C -2.29 0.47 -0.63
C 0.95 -1.46 0.32
C -1.84 1.34 -1.79
H 1.37 -2.18 -0.39
C 2.08 -0.62 0.91
H -2.72 1.80 -2.24
C -0.05 -0.60 -0.37
Br -0.72 2.79 -1.14
H 2.30 0.78 2.38
H 2.81 -1.29 1.36
O -3.45 0.51 -0.27
N 1.55 0.26 1.94
H -1.70 -0.95 0.89
SMILES: NCC/C=C/C(=O)CBr

18
C6H9N3
H 0.53 -1.30 -2.25
C 0.14 -1.05 -1.26
C 0.54 0.49 0.75
H 0.23 -4.07 0.92
H 0.82 0.97 -1.33
C 0.94 0.11 -0.67
H 1.10 1.37 1.06
C -0.95 0.75 0.92
H 0.81 -0.32 1.43
H -1.53 -0.15 0.73
C 0.20 -3.21 0.30
N -0.93 2.84 0.02
C 0.17 -2.24 -0.42
H -1.17 1.08 1.94
N -0.50 3.89 -0.01
N -1.48 1.74 -0.04
H 2.00 -0.14 -0.68
H -0.90 -0.74 -1.41
SMILES: C#CCCCCN=[N+]=[N-]

39
C16H19N3S
C -3.01 3.28 -0.09
H 4.15 -1.66 1.95
H -2.15 4.03 -1.88
C 0.43 -0.37 -0.23
C -2.83 0.85 0.23
C 2.12 -1.08 1.62
H 3.14 -2.93 1.29
C -1.90 1.89 -1.74
H 4.18 -0.53 -0.30
C 0.85 -1.41 0.82
H -1.38 1.81 -2.69
H -2.84 -1.24 0.79
C -3.26 2.12 0.68
C 3.36 -1.86 1.22
H -0.04 0.47 0.29
N -3.92 2.29 1.87
C -2.35 3.16 -1.28
H 0.97 -2.38 0.35
H 1.49 -0.93 -2.89
N -4.17 1.26 2.63
H 4.91 -2.12 -0.24
H -0.36 -1.97 -1.53
H 2.32 0.64 -0.40
C 2.21 -0.61 -2.14
H -3.36 4.23 0.29
H 1.14 1.13 -1.58
C -0.61 -0.99 -1.13
C 1.55 0.25 -1.07
H 0.01 -1.50 1.52
H 1.93 -1.31 2.67
C -2.12 0.76 -1.00
H 2.32 -0.01 1.59
N -1.73 -0.51 -1.48
C -3.79 0.02 2.23
S 2.97 -2.16 -1.57
H 2.98 -0.02 -2.65
H -4.05 -0.76 2.93
C 3.96 -1.59 -0.16
C -3.12 -0.24 1.06
SMILES: C(=N/c1cccc2nnccc12)/[C@H]1CCCCSCC1